Conformers (calculated, gas phase, atoms numbered as in the SMILES, hydrogens last, ±0.1 kcal/mol)

O=C(Nc1ccccc1)N[C@@H]1CCC[C@H]2S[C@@H]12:

| conformer | shape | energy above the lowest (kcal/mol) |
| --- | --- | --- |
| 1 | O1-C2-N3-C4 5°; C2-N3-C4-C5 -12°; O1-C2-N10-C11 -170°; C2-N10-C11-C12 -173° | 0.00 |
| 2 | O1-C2-N3-C4 0°; C2-N3-C4-C5 8°; O1-C2-N10-C11 -6°; C2-N10-C11-C12 72° | 0.28 |
| 3 | O1-C2-N3-C4 -176°; C2-N3-C4-C5 -53°; O1-C2-N10-C11 6°; C2-N10-C11-C12 -165° | 0.41 |
| 4 | O1-C2-N3-C4 1°; C2-N3-C4-C5 169°; O1-C2-N10-C11 8°; C2-N10-C11-C12 -166° | 0.41 |
| 5 | O1-C2-N3-C4 -1°; C2-N3-C4-C5 -165°; O1-C2-N10-C11 -9°; C2-N10-C11-C12 -75° | 1.14 |

CC(=O)NCNc1nsc(C(=O)Oc2cnccc2C(C)C)n1:

| conformer | shape | energy above the lowest (kcal/mol) |
| --- | --- | --- |
| 1 | C1-C2-N4-C5 -174°; C2-N4-C5-N6 69°; N4-C5-N6-C7 64°; C5-N6-C7-N8 13°; S9-C10-C11-O12 -7° | 0.00 |
| 2 | C1-C2-N4-C5 -176°; C2-N4-C5-N6 70°; N4-C5-N6-C7 63°; C5-N6-C7-N8 -165°; S9-C10-C11-O12 -6° | 0.44 |
| 3 | C1-C2-N4-C5 -174°; C2-N4-C5-N6 67°; N4-C5-N6-C7 66°; C5-N6-C7-N8 15°; S9-C10-C11-O12 0° | 0.49 |
| 4 | C1-C2-N4-C5 -176°; C2-N4-C5-N6 70°; N4-C5-N6-C7 63°; C5-N6-C7-N8 -166°; S9-C10-C11-O12 -6° | 0.55 |
| 5 | C1-C2-N4-C5 -175°; C2-N4-C5-N6 69°; N4-C5-N6-C7 66°; C5-N6-C7-N8 15°; S9-C10-C11-O12 -175° | 1.30 |

C[Si](C)(C)C(=C=O)Cc1ccc(Cl)cc1:

| conformer | shape | energy above the lowest (kcal/mol) |
| --- | --- | --- |
| 1 | C1-Si2-C5-C6 132°; Si2-C5-C8-C9 -60°; C5-C8-C9-C10 118° | 0.00 |
| 2 | C1-Si2-C5-C6 1°; Si2-C5-C8-C9 125°; C5-C8-C9-C10 -74° | 1.60 |
| 3 | C1-Si2-C5-C6 -125°; Si2-C5-C8-C9 -114°; C5-C8-C9-C10 89° | 1.68 |

CC(C)c1cc(-c2ccccc2)no1:

| conformer | shape | energy above the lowest (kcal/mol) |
| --- | --- | --- |
| 1 | C1-C2-C4-C5 119°; C5-C6-C7-C8 180° | 0.00 |
| 2 | C1-C2-C4-C5 119°; C5-C6-C7-C8 15° | 0.01 |
| 3 | C1-C2-C4-C5 62°; C5-C6-C7-C8 0° | 0.68 |

c1cc2c3c(ncc2[nH]1)CCCC3:

| conformer | shape | energy above the lowest (kcal/mol) |
| --- | --- | --- |
| 1 | differs in other angles | 0.00 |
| 2 | differs in other angles | 3.59 |

O=C(CCc1ccccc1)[C@@H](O)C1CCC1:

| conformer | shape | energy above the lowest (kcal/mol) |
| --- | --- | --- |
| 1 | O1-C2-C3-C4 -35°; C2-C3-C4-C5 -66°; C3-C4-C5-C6 108°; O1-C2-C11-O12 -14°; C2-C11-O12-H27 11°; hydrogen bond O12-H···O1 2.00 Å | 0.00 |
| 2 | O1-C2-C3-C4 -40°; C2-C3-C4-C5 -66°; C3-C4-C5-C6 105°; O1-C2-C11-O12 -13°; C2-C11-O12-H27 10°; hydrogen bond O12-H···O1 2.00 Å | 1.11 |
| 3 | O1-C2-C3-C4 27°; C2-C3-C4-C5 70°; C3-C4-C5-C6 82°; O1-C2-C11-O12 -2°; C2-C11-O12-H27 0°; hydrogen bond O12-H···O1 1.98 Å | 2.24 |
| 4 | O1-C2-C3-C4 36°; C2-C3-C4-C5 68°; C3-C4-C5-C6 82°; O1-C2-C11-O12 -2°; C2-C11-O12-H27 -1°; hydrogen bond O12-H···O1 1.98 Å | 2.25 |
| 5 | O1-C2-C3-C4 131°; C2-C3-C4-C5 -59°; C3-C4-C5-C6 118°; O1-C2-C11-O12 -2°; C2-C11-O12-H27 -1°; hydrogen bond O12-H···O1 1.96 Å | 2.81 |